## Calculated heats of reaction (isolated molecules, 298.15 K, ±0.04 eV)

reaction: reaction enthalpy (eV)
- CP(C)c1cc(NCOC(C)(C)C)no1 + C (methane) = CC (ethane) + CC(C)OCNc1cc(P(C)C)on1: 0.243
- CP(C)c1cc(NCOC(C)(C)C)no1 + O[N+](=O)[O-] (nitric acid) = CP(C)c1onc(NCOC(C)(C)C)c1[N+](=O)[O-] + O (water): -1.258
- CP(C)c1cc(NCOC(C)(C)C)no1 + ClCl (chlorine) = CP(C)c1cc(NCOC(C)(C)CCl)no1 + Cl (hydrogen chloride): -1.231
- CP(C)c1cc(NCOC(C)(C)C)no1 + ClCl (chlorine) = CP(C)c1cc(NC(Cl)OC(C)(C)C)no1 + Cl (hydrogen chloride): -1.428
- CP(C)c1cc(P(C)C)sn1 + ClCl (chlorine) = CP(C)c1nsc(P(C)C)c1Cl + Cl (hydrogen chloride): -1.240
- CP(C)c1cc(P(C)C)sn1 + O[N+](=O)[O-] (nitric acid) = CP(C)c1nsc(P(C)C)c1[N+](=O)[O-] + O (water): -1.233
- CP(C)c1cc(P(C)C)sn1 + ClCl (chlorine) = CP(C)c1cc(P(C)CCl)ns1 + Cl (hydrogen chloride): -1.153
- CP(C)c1cc(P(C)C)sn1 + ClCl (chlorine) = CP(C)c1cc(P(C)CCl)sn1 + Cl (hydrogen chloride): -1.139